**Conformers, calculated (gas phase, atoms numbered as in the SMILES, hydrogens last, machine-learned potential, ±0.1 kcal/mol)**

COP(=O)(OC)OCCCC(C)=O

conformer: shape, ΔE (kcal/mol)
- 1: C1-O2-P3-O4 -42°; O2-P3-O5-C6 92°; O2-P3-O7-C8 180°; P3-O7-C8-C9 -134°; O7-C8-C9-C10 58°, 0.00
- 2: C1-O2-P3-O4 -52°; O2-P3-O5-C6 -164°; O2-P3-O7-C8 -55°; P3-O7-C8-C9 -124°; O7-C8-C9-C10 -45°, 0.90
- 3: C1-O2-P3-O4 -179°; O2-P3-O5-C6 97°; O2-P3-O7-C8 177°; P3-O7-C8-C9 -133°; O7-C8-C9-C10 59°, 0.94
- 4: C1-O2-P3-O4 -47°; O2-P3-O5-C6 85°; O2-P3-O7-C8 179°; P3-O7-C8-C9 89°; O7-C8-C9-C10 58°, 0.94
- 5: C1-O2-P3-O4 -37°; O2-P3-O5-C6 73°; O2-P3-O7-C8 56°; P3-O7-C8-C9 -176°; O7-C8-C9-C10 -59°, 1.39

COC(=O)/C=C/C=C\C=C\P(C)C

- 1: C1-O2-C3-O4 0°; O2-C3-C5-C6 0°; C5-C6-C7-C8 -180°; C7-C8-C9-C10 179°; C9-C10-P11-C12 123°, 0.00
- 2: C1-O2-C3-O4 0°; O2-C3-C5-C6 -3°; C5-C6-C7-C8 179°; C7-C8-C9-C10 -180°; C9-C10-P11-C12 -128°, 0.14
- 3: C1-O2-C3-O4 0°; O2-C3-C5-C6 -179°; C5-C6-C7-C8 -180°; C7-C8-C9-C10 -178°; C9-C10-P11-C12 -73°, 0.79
- 4: C1-O2-C3-O4 0°; O2-C3-C5-C6 -177°; C5-C6-C7-C8 173°; C7-C8-C9-C10 -41°; C9-C10-P11-C12 -124°, 2.19
- 5: C1-O2-C3-O4 1°; O2-C3-C5-C6 2°; C5-C6-C7-C8 173°; C7-C8-C9-C10 -42°; C9-C10-P11-C12 -124°, 2.84